Calculated geometry and vibrations (isolated molecules, Å, at the energy minimum)

**Cc1ccc([C@@H](O)/C=C/C(=O)C#N)cc1, C12H11NO2**

26
Cc1ccc([C@@H](O)/C=C/C(=O)C#N)cc1
C -0.5295 4.1627 0.7418
C -0.2087 2.7785 0.2546
C -0.4694 2.3976 -1.0578
C -0.1496 1.1187 -1.5080
C 0.4330 0.1956 -0.6492
C 0.7813 -1.1974 -1.1268
O 2.1395 -1.5232 -0.8925
C -0.0706 -2.2101 -0.4322
C 0.4058 -3.1920 0.3411
C -0.4750 -4.1443 1.0174
O -0.0946 -5.0517 1.7209
C -1.9323 -3.9558 0.8077
N -3.0677 -3.8039 0.6439
C 0.6925 0.5670 0.6715
C 0.3770 1.8423 1.1126
H -1.0290 4.1299 1.7089
H -1.1764 4.6852 0.0405
H 0.3806 4.7509 0.8621
H -0.9247 3.1053 -1.7380
H -0.3570 0.8417 -2.5339
H 0.5548 -1.2547 -2.1986
H 2.6727 -0.7854 -1.1956
H -1.1395 -2.0965 -0.5776
H 1.4650 -3.3301 0.5001
H 1.1418 -0.1484 1.3477
H 0.5800 2.1182 2.1394

Vibrational wavenumbers, cm⁻¹: 16, 27, 32, 40, 103, 124, 152, 178, 204, 232, 273, 289, 304, 313, 356, 394, 414, 480, 538, 561, 617, 645, 666, 706, 738, 771, 783, 836, 841, 856, 905, 964, 980, 990, 1009, 1014, 1040, 1066, 1126, 1137, 1200, 1208, 1223, 1242, 1246, 1272, 1314, 1330, 1338, 1370, 1410, 1419, 1445, 1495, 1503, 1552, 1626, 1663, 1687, 1728, 2268, 2993, 3042, 3109, 3131, 3165, 3169, 3173, 3186, 3191, 3221, 3841
Zero-point energy: 126.5 kcal/mol
Entropy at 298.15 K (vibrations below 60 cm^-1 counted as 60): 511.9 J/(mol K)
Rotational constants (GHz): 1.104, 0.278, 0.256

**Cc1ccc([C@@H](O)/C=C\C(=O)C#N)cc1, C12H11NO2**

26
Cc1ccc([C@@H](O)/C=C\C(=O)C#N)cc1
C -1.6219 2.2672 -3.0886
C -1.2458 1.5607 -1.8174
C -0.0641 1.8720 -1.1475
C 0.3015 1.2012 0.0143
C -0.5161 0.2003 0.5324
C -0.1226 -0.5460 1.7905
O -1.2298 -0.7494 2.6610
C 0.3360 -1.9253 1.4295
C 1.5877 -2.3524 1.2033
C 2.7822 -1.5091 1.3020
O 2.8118 -0.3024 1.4090
C 4.0597 -2.2586 1.2635
N 5.0513 -2.8542 1.2312
C -1.7035 -0.1157 -0.1280
C -2.0617 0.5607 -1.2865
H -1.2120 3.2750 -3.1132
H -2.7030 2.3336 -3.1962
H -1.2353 1.7311 -3.9563
H 0.5763 2.6541 -1.5345
H 1.2232 1.4516 0.5207
H 0.6751 -0.0000 2.2935
H -1.6346 0.1062 2.8214
H -0.4721 -2.6431 1.3451
H 1.7616 -3.3908 0.9573
H -2.3539 -0.8787 0.2783
H -2.9900 0.3121 -1.7846

Vibrational wavenumbers, cm⁻¹: 14, 18, 36, 70, 80, 128, 147, 184, 200, 243, 263, 299, 336, 360, 370, 398, 415, 442, 528, 560, 599, 638, 648, 692, 736, 779, 815, 831, 856, 859, 878, 971, 992, 1008, 1011, 1039, 1045, 1065, 1078, 1124, 1132, 1200, 1218, 1219, 1243, 1278, 1303, 1335, 1370, 1375, 1418, 1446, 1454, 1497, 1502, 1551, 1624, 1661, 1668, 1727, 2268, 3040, 3080, 3107, 3130, 3166, 3172, 3175, 3191, 3196, 3202, 3833
Zero-point energy: 126.6 kcal/mol
Entropy at 298.15 K (vibrations below 60 cm^-1 counted as 60): 510.5 J/(mol K)
Rotational constants (GHz): 1.062, 0.318, 0.271

**O[C@@H]([C@@H]1CCCCN1)N1CCCCNC1, C11H23N3O**

38
O[C@@H]([C@@H]1CCCCN1)N1CCCCNC1
O 1.8255 0.0068 -0.3547
C 0.5054 -0.3607 0.0857
C 0.4750 -0.4100 1.6263
C 1.4469 -1.4525 2.1804
C 0.9473 -2.8786 1.9686
C -0.4684 -3.0289 2.5118
C -1.3758 -1.9768 1.8987
N -0.8514 -0.6414 2.1858
N -0.5605 0.4308 -0.4611
C -0.5658 1.8526 -0.1487
C 0.2185 2.7951 -1.0726
C -0.4024 2.9131 -2.4611
C -0.0064 1.7872 -3.4232
N 0.0746 0.4427 -2.8636
C -0.8923 0.0956 -1.8393
H 2.1300 0.7359 0.1927
H 0.3705 -1.3643 -0.3173
H 0.8058 0.5706 1.9880
H 2.4280 -1.3179 1.7271
H 1.5446 -1.2701 3.2522
H 1.6244 -3.5803 2.4568
H 0.9573 -3.1274 0.9040
H -0.8600 -4.0250 2.3011
H -0.4608 -2.8945 3.5957
H -1.4747 -2.1669 0.8195
H -2.3754 -2.0379 2.3280
H -1.4836 0.0388 1.7836
H -1.6077 2.1897 -0.1508
H -0.2089 1.9754 0.8746
H 0.2151 3.7781 -0.5954
H 1.2606 2.4794 -1.1510
H -0.1214 3.8623 -2.9220
H -1.4901 2.9437 -2.3519
H -0.7094 1.7838 -4.2599
H 0.9739 2.0069 -3.8475
H 1.0032 0.2618 -2.5101
H -1.0465 -0.9845 -1.8610
H -1.8449 0.5675 -2.0893

Vibrational wavenumbers, cm⁻¹: 38, 54, 79, 118, 138, 139, 202, 226, 238, 280, 299, 322, 338, 362, 374, 403, 419, 480, 494, 512, 546, 572, 622, 660, 721, 767, 787, 816, 837, 841, 862, 901, 918, 932, 935, 960, 974, 982, 1002, 1025, 1066, 1073, 1078, 1090, 1094, 1125, 1136, 1156, 1166, 1189, 1194, 1198, 1218, 1230, 1255, 1276, 1292, 1298, 1316, 1336, 1337, 1366, 1370, 1372, 1382, 1391, 1392, 1394, 1400, 1404, 1409, 1415, 1419, 1438, 1480, 1483, 1490, 1492, 1494, 1502, 1505, 1513, 1515, 1523, 1541, 2949, 2995, 3007, 3018, 3027, 3028, 3030, 3036, 3036, 3047, 3061, 3078, 3079, 3080, 3081, 3082, 3086, 3087, 3092, 3105, 3524, 3558, 3808
Zero-point energy: 220.0 kcal/mol
Entropy at 298.15 K (vibrations below 60 cm^-1 counted as 60): 496.2 J/(mol K)
Rotational constants (GHz): 1.345, 0.333, 0.330

**O[C@@H]([C@H]1CCCCN1)N1CCCCNC1, C11H23N3O**

38
O[C@@H]([C@H]1CCCCN1)N1CCCCNC1
O 2.0647 -0.9301 -0.8531
C 0.9053 -0.6014 -0.0946
C 1.3046 0.3827 1.0119
C 0.1435 0.7495 1.9360
C -0.2133 -0.3866 2.8907
C 1.0260 -0.8446 3.6511
C 2.1260 -1.2396 2.6737
N 2.4652 -0.1882 1.7119
N -0.1417 -0.0989 -0.9364
C 0.1816 1.1838 -1.5662
C -0.7460 1.5764 -2.7083
C -2.2341 1.3741 -2.4311
C -2.6976 -0.0504 -2.7360
N -2.1411 -1.1154 -1.9164
C -0.6981 -1.1331 -1.8127
H 2.7942 -0.8829 -0.2185
H 0.5158 -1.5179 0.3612
H 1.6738 1.2819 0.5178
H 0.4376 1.6234 2.5246
H -0.7195 1.0324 1.3329
H -0.6272 -1.2289 2.3300
H -0.9900 -0.0597 3.5828
H 0.7931 -1.6854 4.3067
H 1.3854 -0.0287 4.2858
H 3.0401 -1.5117 3.2008
H 1.8119 -2.1234 2.1132
H 2.9581 0.5540 2.1906
H 0.1060 1.9569 -0.7970
H 1.2139 1.1872 -1.9342
H -0.5452 2.6281 -2.9195
H -0.4787 1.0321 -3.6169
H -2.4636 1.6303 -1.3929
H -2.8117 2.0529 -3.0634
H -2.4515 -0.2728 -3.7785
H -3.7832 -0.1108 -2.6522
H -2.5186 -1.0536 -0.9792
H -0.2828 -1.0888 -2.8233
H -0.4030 -2.0928 -1.3911

Vibrational wavenumbers, cm⁻¹: 31, 54, 77, 112, 137, 192, 202, 219, 236, 292, 314, 333, 378, 382, 392, 427, 472, 480, 503, 530, 549, 581, 620, 684, 744, 782, 802, 822, 837, 849, 858, 892, 906, 936, 942, 952, 995, 1001, 1016, 1033, 1060, 1063, 1064, 1084, 1104, 1140, 1145, 1153, 1176, 1180, 1194, 1214, 1236, 1245, 1277, 1283, 1296, 1310, 1314, 1322, 1339, 1361, 1364, 1371, 1378, 1381, 1387, 1390, 1393, 1403, 1409, 1412, 1431, 1466, 1476, 1481, 1489, 1492, 1493, 1499, 1503, 1511, 1514, 1517, 1528, 2997, 3005, 3016, 3019, 3020, 3021, 3026, 3032, 3034, 3037, 3041, 3068, 3072, 3075, 3077, 3081, 3082, 3091, 3093, 3095, 3520, 3529, 3693
Zero-point energy: 220.3 kcal/mol
Entropy at 298.15 K (vibrations below 60 cm^-1 counted as 60): 491.2 J/(mol K)
Rotational constants (GHz): 1.169, 0.339, 0.322

**OB(O)[C@@]12CCCCC[C@@H]1SCCC[C@@H]1CNCC[C@@H]12, C15H28BNO2S**

48
OB(O)[C@@]12CCCCC[C@@H]1SCCC[C@@H]1CNCC[C@@H]12
O -0.9463 2.4757 -1.5642
B 0.2531 1.9292 -1.1824
O 1.4348 2.2824 -1.7792
C 0.2536 0.7370 -0.1272
C 1.6462 0.5686 0.5183
C 2.2594 1.7910 1.2096
C 1.4055 2.5295 2.2371
C 0.2174 3.2535 1.6042
C -1.0453 2.4137 1.4082
C -0.8580 0.9492 0.9505
S -0.6955 -0.0621 2.4967
C -1.8229 -1.4622 2.2681
C -1.1759 -2.7263 1.7007
C -0.2409 -2.4518 0.5303
C -0.9241 -1.6443 -0.5795
C -1.3109 -2.5472 -1.7536
N -0.1195 -3.0345 -2.4310
C 0.6358 -1.9325 -3.0090
C 1.0965 -1.0009 -1.8983
C -0.1089 -0.4584 -1.1227
H -0.8923 3.1295 -2.2621
H 1.3565 2.9323 -2.4795
H 1.6025 -0.2448 1.2417
H 2.3552 0.2699 -0.2518
H 2.5647 2.5136 0.4493
H 3.1777 1.4517 1.6952
H 1.0653 1.8520 3.0240
H 2.0442 3.2684 2.7257
H 0.5476 3.6709 0.6467
H -0.0587 4.1158 2.2142
H -1.6011 2.3876 2.3446
H -1.6793 2.9131 0.6763
H -1.8169 0.6431 0.5299
H -2.6592 -1.1199 1.6590
H -2.2260 -1.6608 3.2612
H -1.9751 -3.4111 1.3979
H -0.6175 -3.2265 2.4938
H 0.1322 -3.3902 0.1182
H 0.6264 -1.9157 0.9090
H -1.8666 -1.2469 -0.2015
H -1.9680 -1.9803 -2.4332
H -1.8764 -3.4038 -1.3815
H -0.3748 -3.6992 -3.1476
H 1.4960 -2.3388 -3.5412
H 0.0347 -1.3557 -3.7319
H 1.7519 -1.5621 -1.2304
H 1.6802 -0.1848 -2.3262
H -0.7775 -0.0170 -1.8763

Vibrational wavenumbers, cm⁻¹: 67, 82, 97, 108, 130, 138, 154, 175, 192, 196, 220, 252, 261, 272, 294, 298, 310, 331, 344, 355, 361, 407, 410, 424, 450, 480, 494, 501, 521, 541, 574, 630, 643, 678, 694, 703, 718, 746, 786, 815, 824, 850, 865, 876, 882, 891, 905, 915, 952, 956, 960, 968, 993, 1003, 1015, 1023, 1032, 1049, 1061, 1075, 1084, 1096, 1120, 1122, 1142, 1148, 1166, 1172, 1188, 1193, 1198, 1214, 1230, 1243, 1252, 1268, 1273, 1285, 1300, 1308, 1313, 1328, 1330, 1337, 1345, 1364, 1367, 1371, 1374, 1379, 1386, 1392, 1397, 1399, 1407, 1411, 1425, 1444, 1474, 1482, 1484, 1489, 1493, 1495, 1498, 1500, 1505, 1508, 1512, 1512, 2919, 2926, 2957, 3005, 3012, 3023, 3031, 3047, 3048, 3052, 3056, 3058, 3060, 3062, 3066, 3069, 3071, 3074, 3077, 3078, 3099, 3102, 3103, 3112, 3125, 3541, 3856, 3866
Zero-point energy: 270.4 kcal/mol
Entropy at 298.15 K (vibrations below 60 cm^-1 counted as 60): 570.0 J/(mol K)
Rotational constants (GHz): 0.430, 0.304, 0.222

**OB(O)[C@@]12CCCCC[C@@H]1SCCC[C@H]1CNCC[C@H]12, C15H28BNO2S**

48
OB(O)[C@@]12CCCCC[C@@H]1SCCC[C@H]1CNCC[C@H]12
O -2.4819 -2.3009 -0.2623
B -1.3273 -1.7473 -0.7472
O -1.0808 -1.9697 -2.0722
C -0.3812 -0.7925 0.1231
C -0.4631 -1.1510 1.6236
C 0.3428 -2.3530 2.1400
C 0.6190 -3.4876 1.1528
C 1.8334 -3.2131 0.2688
C 1.6381 -2.1663 -0.8225
C 1.0827 -0.7978 -0.3939
S 2.2850 -0.0569 0.7931
C 2.9225 1.3518 -0.1424
C 2.0862 2.6167 -0.0569
C 0.6560 2.4651 -0.5725
C -0.3479 1.8694 0.4490
C -1.4388 2.8948 0.8144
N -2.6027 2.7669 -0.0708
C -2.2593 2.3464 -1.4243
C -1.7441 0.8999 -1.3786
C -1.1011 0.6033 -0.0119
H -2.6239 -2.1320 0.6690
H -1.7891 -2.4830 -2.4689
H -1.5178 -1.2940 1.8829
H -0.1608 -0.2742 2.2001
H 1.3076 -2.0009 2.5122
H -0.1827 -2.7505 3.0105
H 0.8184 -4.3952 1.7260
H -0.2641 -3.7086 0.5455
H 2.1423 -4.1398 -0.2197
H 2.6613 -2.9132 0.9162
H 0.9875 -2.5689 -1.5957
H 2.6083 -1.9820 -1.2896
H 1.1263 -0.1613 -1.2783
H 3.9190 1.5298 0.2625
H 3.0484 1.0396 -1.1811
H 2.5964 3.3861 -0.6434
H 2.0668 2.9706 0.9770
H 0.6732 1.8887 -1.4999
H 0.3060 3.4579 -0.8561
H 0.2013 1.6504 1.3640
H -1.7773 2.7110 1.8368
H -1.0007 3.9002 0.7894
H -3.1287 3.6276 -0.0858
H -1.5173 2.9976 -1.9012
H -3.1616 2.3990 -2.0322
H -1.0460 0.7220 -2.1979
H -2.5848 0.2215 -1.5320
H -1.9453 0.5235 0.6805

Vibrational wavenumbers, cm⁻¹: 47, 76, 82, 111, 123, 137, 152, 157, 180, 202, 220, 247, 251, 266, 277, 296, 304, 321, 340, 374, 384, 407, 417, 444, 454, 490, 511, 519, 537, 546, 563, 602, 637, 686, 706, 708, 734, 762, 789, 812, 825, 840, 860, 870, 890, 898, 911, 914, 944, 962, 976, 991, 999, 1011, 1026, 1034, 1038, 1044, 1055, 1084, 1091, 1101, 1112, 1115, 1138, 1149, 1161, 1167, 1182, 1192, 1217, 1231, 1238, 1248, 1253, 1259, 1270, 1284, 1290, 1303, 1309, 1331, 1334, 1337, 1348, 1361, 1364, 1369, 1377, 1380, 1388, 1390, 1394, 1400, 1403, 1408, 1417, 1420, 1464, 1476, 1486, 1490, 1493, 1496, 1500, 1503, 1507, 1516, 1526, 1531, 2976, 2982, 2997, 3013, 3016, 3021, 3024, 3029, 3035, 3038, 3039, 3040, 3044, 3057, 3063, 3065, 3068, 3071, 3073, 3078, 3081, 3083, 3093, 3095, 3120, 3560, 3839, 3883
Zero-point energy: 270.5 kcal/mol
Entropy at 298.15 K (vibrations below 60 cm^-1 counted as 60): 574.0 J/(mol K)
Rotational constants (GHz): 0.429, 0.305, 0.225